Computed effects of one substituent (gas phase, 298.15 K, ±0.5 kcal/mol):

Bond dissociation enthalpy

substituent: molecule, product, bond dissociation enthalpy (kcal/mol)
dimethylamino: CN(C)c1cocc1C#N, CN(C)c1co[c]c1C#N + [H], 120.4
bromo: N#Cc1cocc1Br, N#Cc1[c]occ1Br + [H], 121.3
methoxy: COc1cocc1C#N, COc1co[c]c1C#N + [H], 120.7
phenyl: N#Cc1cocc1-c1ccccc1, N#Cc1[c]occ1-c1ccccc1 + [H], 121.0
aminomethyl: N#Cc1cocc1CN, N#Cc1[c]occ1CN + [H], 120.8
ethynyl: C#Cc1cocc1C#N, C#Cc1co[c]c1C#N + [H], 121.4
methylthio: CSc1cocc1C#N, CSc1co[c]c1C#N + [H], 120.4
isopropyl: CC(C)c1cocc1C#N, CC(C)c1co[c]c1C#N + [H], 120.7
fluoro: N#Cc1cocc1F, N#Cc1[c]occ1F + [H], 121.2
trifluoromethyl: N#Cc1cocc1C(F)(F)F, N#Cc1[c]occ1C(F)(F)F + [H], 122.1
nitro: N#Cc1cocc1[N+](=O)[O-], N#Cc1[c]occ1[N+](=O)[O-] + [H], 122.3
amino: N#Cc1cocc1N, N#Cc1[c]occ1N + [H], 120.7
carboxy: N#Cc1cocc1C(=O)O, N#Cc1[c]occ1C(=O)O + [H], 121.8
acetoxy: CC(=O)Oc1cocc1C#N, CC(=O)Oc1co[c]c1C#N + [H], 121.1
ethyl: CCc1cocc1C#N, CCc1co[c]c1C#N + [H], 120.8
cyano: N#Cc1cocc1C#N, N#Cc1[c]occ1C#N + [H], 122.3
acetamido: CC(=O)Nc1cocc1C#N, CC(=O)Nc1co[c]c1C#N + [H], 120.9
hydroxymethyl: N#Cc1cocc1CO, N#Cc1[c]occ1CO + [H], 121.0
tert-butyl: CC(C)(C)c1cocc1C#N, CC(C)(C)c1co[c]c1C#N + [H], 120.7
chloro: N#Cc1cocc1Cl, N#Cc1[c]occ1Cl + [H], 121.3

Proton affinity

substituent: molecule, product, proton affinity (kcal/mol)
2-furyl: CC(=O)OC(CC#N)c1ccco1, CC(=O)[OH+]C(CC#N)c1ccco1, 180.1
methyl: CC(=O)OC(C)CC#N, CC(=O)[OH+]C(C)CC#N, 178.1
methylsulfonyl: CC(=O)OC(CC#N)S(C)(=O)=O, CC(=O)[OH+]C(CC#N)S(C)(=O)=O, 173.9
cyclopropyl: CC(=O)OC(CC#N)C1CC1, CC(=O)[OH+]C(CC#N)C1CC1, 180.7
H: CC(=O)OCCC#N, CC(=O)[OH+]CCC#N, 175.3
benzyl: CC(=O)OC(CC#N)Cc1ccccc1, CC(=O)[OH+]C(CC#N)Cc1ccccc1, 183.3

cyclopropyl: COCOC(=O)CC1CC1, COC[OH+]C(=O)CC1CC1, 186.8
methylthio: COCOC(=O)CSC, COC[OH+]C(=O)CSC, 184.1
hydroxy: COCOC(=O)CO, COC[OH+]C(=O)CO, 180.5
tert-butyl: COCOC(=O)CC(C)(C)C, COC[OH+]C(=O)CC(C)(C)C, 186.1
H: COCOC(C)=O, COC[OH+]C(C)=O, 179.6
methoxy: COCOC(=O)COC, COC[OH+]C(=O)COC, 186.7
phenyl: COCOC(=O)Cc1ccccc1, COC[OH+]C(=O)Cc1ccccc1, 189.4
nitrosooxy: COCOC(=O)CON=O, COC[OH+]C(=O)CON=O, 180.4
hydroxymethyl: COCOC(=O)CCO, COC[OH+]C(=O)CCO, 192.7